Calculated reaction enthalpies from bond strengths (gas phase, 298.15 K, bond dissociation enthalpies in kJ/mol, ±2 kJ/mol)

Cc1sccc1C=NO + ClCl → ON=Cc1ccsc1CCl + Cl: ΔH -110.2 kJ/mol
  broken: C-H in Cc1sccc1C=NO 357.5, Cl-Cl in ClCl 242.0
  formed: C-Cl in ON=Cc1ccsc1CCl 278.6, H-Cl in Cl 431.1